Computed enthalpies of isomers (isolated molecules, 298.15 K)

C15H11N3O3 (±0.9 kcal/mol):

isomer	relative enthalpy (kcal/mol)
O=C(Oc1cncc2c1OCC2)c1cccc2cn[nH]c12	0.0
C#C[C@@]1(C(=O)c2ccccc2)C[C@H]1OC(=O)n1nccn1	72.5
C#Cc1ncc(C(=O)c2ncc(OC)c(CO)c2C#C)[nH]1	86.0

C11H15NSSi (±0.2 kcal/mol):

isomer	relative enthalpy (kcal/mol)
C=C[C@@H](S/C=C/[SiH3])c1ccc(N)cc1	0.0
C=C[C@@H](S/C=C\[SiH3])c1ccc(N)cc1	1.3

C14H13FO (±0.7 kcal/mol):

isomer	relative enthalpy (kcal/mol)
FCOc1cccc(Cc2ccccc2)c1	0.0
Fc1cccc(OCCc2ccccc2)c1	3.4
FCCc1cccc(Oc2ccccc2)c1	3.7
FC[C@@H](Oc1ccccc1)c1ccccc1	4.7

C5H7N3O (±0.4 kcal/mol):

isomer	relative enthalpy (kcal/mol)
N#CCC(=N)CC(N)=O	0.0
N#CCC[C@@](N)(O)C#N	14.1
N#CC[C@@H]1N[C@H]1C(N)=O	15.5
CC(=O)N[C@@H]1N[C@@H]1C#N	24.4
CO[C@@](N)(C#N)CC#N	26.6